Computed geometry (gas phase, Å, at the energy minimum)

36
C11H15N7O2S
C -0.024 -0.761 -0.174
C 0.109 -0.783 -1.540
H -0.521 0.032 -4.219
C 0.293 -4.334 -2.942
H -0.100 -1.663 0.409
H 0.254 -1.812 -3.308
C 0.313 0.525 -3.716
N 0.731 3.055 2.239
C -0.063 0.509 0.426
O 0.401 4.451 2.358
H 0.823 1.737 4.636
C 0.069 -3.820 -4.298
C -0.102 3.016 6.033
H 1.237 0.054 -4.056
N 0.132 1.608 -1.583
N 0.178 -1.947 -2.312
N -0.106 -3.313 -5.322
C 0.179 0.456 -2.225
H -1.315 2.671 1.819
C -0.515 2.340 2.482
H 1.348 -4.614 -2.874
H -1.487 -5.303 -2.820
S -0.240 0.556 2.171
N -0.956 2.465 3.836
H -0.925 3.679 6.262
N 0.019 1.646 -0.248
O -0.074 -3.569 -0.719
C -0.010 2.390 4.857
H 0.643 2.847 6.793
H -1.643 3.191 3.959
H -0.378 -5.784 -1.734
H 0.880 4.708 3.150
C 0.096 -3.233 -1.870
H 0.328 1.568 -4.013
H 0.927 2.949 1.246
N -0.504 -5.519 -2.704
SMILES: C=CN[C@@H](NO)Sc1cc(NC(=O)[C@@H](N)C#N)c(C)nn1